Enthalpies of homolysis, calculated (isolated molecules, 298.15 K, from a machine-learned potential, ±0.5 kcal/mol)

CSC1NC1CO:

bond: radicals formed; enthalpy of homolysis (kcal/mol)
C-S: [CH3] + OCC1NC1[S]; 69.9
C-S: C[S] + OCC1[CH]N1; 79.7
C-C: CSC1[CH]N1 + [CH2]O; 94.0
C-O: [CH2]C1NC1SC + [OH]; 93.1
C-H: [CH2]SC1NC1CO + [H]; 93.6
C-H: CS[C]1NC1CO + [H]; 99.6
N-H: CSC1[N]C1CO + [H]; 96.2
C-H: CSC1N[C]1CO + [H]; 103.4
C-H: CSC1NC1[CH]O + [H]; 92.3
O-H: CSC1NC1C[O] + [H]; 106.7

C[Si](C)(C)C1NC1C(N)=O:

C-Si: [CH3] + C[Si](C)C1NC1C(N)=O; 93.0
C-Si: C[Si](C)C + NC(=O)C1[CH]N1; 96.6
C-C: C[Si](C)(C)C1[CH]N1 + N[C]=O; 96.2
C-N: C[Si](C)(C)C1NC1[C]=O + [NH2]; 100.9
C-H: [CH2][Si](C)(C)C1NC1C(N)=O + [H]; 101.4
C-H: C[Si](C)(C)[C]1NC1C(N)=O + [H]; 97.3
N-H: C[Si](C)(C)C1[N]C1C(N)=O + [H]; 93.5
C-H: C[Si](C)(C)C1N[C]1C(N)=O + [H]; 103.1
N-H: C[Si](C)(C)C1NC1C([NH])=O + [H]; 113.1

C[Si](C)(C)C1NC1Cc1ccccc1:

C-Si: [CH3] + C[Si](C)C1NC1Cc1ccccc1; 92.5
C-Si: C[Si](C)C + [CH]1NC1Cc1ccccc1; 95.5
C-C: C[Si](C)(C)C1[CH]N1 + [CH2]c1ccccc1; 84.7
C-C: [CH2]C1NC1[Si](C)(C)C + [c]1ccccc1; 100.0
C-H: [CH2][Si](C)(C)C1NC1Cc1ccccc1 + [H]; 101.2
C-H: C[Si](C)(C)[C]1NC1Cc1ccccc1 + [H]; 97.4
N-H: C[Si](C)(C)C1[N]C1Cc1ccccc1 + [H]; 92.1
C-H: C[Si](C)(C)C1N[C]1Cc1ccccc1 + [H]; 103.2
C-H: C[Si](C)(C)C1NC1[CH]c1ccccc1 + [H]; 86.5
C-H: C[Si](C)(C)C1NC1Cc1[c]cccc1 + [H]; 112.5
C-H: C[Si](C)(C)C1NC1Cc1c[c]ccc1 + [H]; 112.4
C-H: C[Si](C)(C)C1NC1Cc1cc[c]cc1 + [H]; 112.9

C[Si](C)(C)C1NC1c1ccccc1:

C-Si: [CH3] + C[Si](C)C1NC1c1ccccc1; 92.7
C-Si: C[Si](C)C + [CH]1NC1c1ccccc1; 96.0
C-C: C[Si](C)(C)C1[CH]N1 + [c]1ccccc1; 110.2
C-H: [CH2][Si](C)(C)C1NC1c1ccccc1 + [H]; 101.5
C-H: C[Si](C)(C)[C]1NC1c1ccccc1 + [H]; 97.4
N-H: C[Si](C)(C)C1[N]C1c1ccccc1 + [H]; 91.7
C-H: C[Si](C)(C)C1N[C]1c1ccccc1 + [H]; 95.3
C-H: C[Si](C)(C)C1NC1c1[c]cccc1 + [H]; 112.6
C-H: C[Si](C)(C)C1NC1c1c[c]ccc1 + [H]; 112.5
C-H: C[Si](C)(C)C1NC1c1cc[c]cc1 + [H]; 112.8